## Calculated effects of one substituent (gas phase, 298.15 K, ±3 kJ/mol)

### Bond dissociation enthalpy

substituent: molecule, product, bond dissociation enthalpy (kJ/mol)
chloro: CC(C)(C)c1ccc2ccc(Cl)nc2c1, CC(C)(C)c1[c]cc2ccc(Cl)nc2c1 + [H], 467
vinyl: C=Cc1ccc2ccc(C(C)(C)C)cc2n1, C=Cc1ccc2c[c]c(C(C)(C)C)cc2n1 + [H], 467
amino: CC(C)(C)c1ccc2ccc(N)nc2c1, CC(C)(C)c1[c]cc2ccc(N)nc2c1 + [H], 465
isopropyl: CC(C)c1ccc2ccc(C(C)(C)C)cc2n1, CC(C)c1ccc2c[c]c(C(C)(C)C)cc2n1 + [H], 466
acetoxy: CC(=O)Oc1ccc2ccc(C(C)(C)C)cc2n1, CC(=O)Oc1ccc2c[c]c(C(C)(C)C)cc2n1 + [H], 467
methylthio: CSc1ccc2ccc(C(C)(C)C)cc2n1, CSc1ccc2c[c]c(C(C)(C)C)cc2n1 + [H], 467
fluoro: CC(C)(C)c1ccc2ccc(F)nc2c1, CC(C)(C)c1[c]cc2ccc(F)nc2c1 + [H], 468
dimethylamino: CN(C)c1ccc2ccc(C(C)(C)C)cc2n1, CN(C)c1ccc2c[c]c(C(C)(C)C)cc2n1 + [H], 468
methylsulfonyl: CC(C)(C)c1ccc2ccc(S(C)(=O)=O)nc2c1, CC(C)(C)c1[c]cc2ccc(S(C)(=O)=O)nc2c1 + [H], 467
cyano: CC(C)(C)c1ccc2ccc(C#N)nc2c1, CC(C)(C)c1[c]cc2ccc(C#N)nc2c1 + [H], 467
trifluoromethyl: CC(C)(C)c1ccc2ccc(C(F)(F)F)nc2c1, CC(C)(C)c1[c]cc2ccc(C(F)(F)F)nc2c1 + [H], 467
hydroxymethyl: CC(C)(C)c1ccc2ccc(CO)nc2c1, CC(C)(C)c1[c]cc2ccc(CO)nc2c1 + [H], 467
bromo: CC(C)(C)c1ccc2ccc(Br)nc2c1, CC(C)(C)c1[c]cc2ccc(Br)nc2c1 + [H], 467
ethyl: CCc1ccc2ccc(C(C)(C)C)cc2n1, CCc1ccc2c[c]c(C(C)(C)C)cc2n1 + [H], 467
formyl: CC(C)(C)c1ccc2ccc(C=O)nc2c1, CC(C)(C)c1[c]cc2ccc(C=O)nc2c1 + [H], 467
carboxy: CC(C)(C)c1ccc2ccc(C(=O)O)nc2c1, CC(C)(C)c1[c]cc2ccc(C(=O)O)nc2c1 + [H], 468
H: CC(C)(C)c1ccc2cccnc2c1, CC(C)(C)c1[c]cc2cccnc2c1 + [H], 467
methoxy: COc1ccc2ccc(C(C)(C)C)cc2n1, COc1ccc2c[c]c(C(C)(C)C)cc2n1 + [H], 468
methoxycarbonyl: COC(=O)c1ccc2ccc(C(C)(C)C)cc2n1, COC(=O)c1ccc2c[c]c(C(C)(C)C)cc2n1 + [H], 467
ethynyl: C#Cc1ccc2ccc(C(C)(C)C)cc2n1, C#Cc1ccc2c[c]c(C(C)(C)C)cc2n1 + [H], 467

acetamido: C=CCOC(=O)C(N)NC(C)=O, [CH2]C=C + CC(=O)NC(N)C([O])=O, 311
bromo: C=CCOC(=O)C(N)Br, [CH2]C=C + NC(Br)C([O])=O, 324
nitro: C=CCOC(=O)C(N)[N+](=O)[O-], [CH2]C=C + NC(C([O])=O)[N+](=O)[O-], 329
carboxy: C=CCOC(=O)C(N)C(=O)O, [CH2]C=C + NC(C([O])=O)C(=O)O, 320
fluoro: C=CCOC(=O)C(N)F, [CH2]C=C + NC(F)C([O])=O, 321
methoxy: C=CCOC(=O)C(N)OC, [CH2]C=C + COC(N)C([O])=O, 313
methylsulfonyl: C=CCOC(=O)C(N)S(C)(=O)=O, [CH2]C=C + CS(=O)(=O)C(N)C([O])=O, 325
carbamoyl: C=CCOC(=O)C(N)C(N)=O, [CH2]C=C + NC(=O)C(N)C([O])=O, 315
phenyl: C=CCOC(=O)C(N)c1ccccc1, [CH2]C=C + NC(C([O])=O)c1ccccc1, 311
chloro: C=CCOC(=O)C(N)Cl, [CH2]C=C + NC(Cl)C([O])=O, 324
acetoxy: C=CCOC(=O)C(N)OC(C)=O, [CH2]C=C + CC(=O)OC(N)C([O])=O, 314
trifluoromethyl: C=CCOC(=O)C(N)C(F)(F)F, [CH2]C=C + NC(C([O])=O)C(F)(F)F, 319

### Deprotonation enthalpy

substituent: molecule, product, deprotonation enthalpy (kJ/mol)
nitro: O=[N+]([O-])CNc1cccc(C(F)(F)F)c1, O=[N+]([O-])[CH-]Nc1cccc(C(F)(F)F)c1, 1433
methylsulfonyl: CS(=O)(=O)CNc1cccc(C(F)(F)F)c1, CS(=O)(=O)[CH-]Nc1cccc(C(F)(F)F)c1, 1480
carboxy: O=C(O)CNc1cccc(C(F)(F)F)c1, O=C(O)[CH-]Nc1cccc(C(F)(F)F)c1, 1477
carbamoyl: NC(=O)CNc1cccc(C(F)(F)F)c1, NC(=O)[CH-]Nc1cccc(C(F)(F)F)c1, 1509
methoxycarbonyl: COC(=O)CNc1cccc(C(F)(F)F)c1, COC(=O)[CH-]Nc1cccc(C(F)(F)F)c1, 1490
acetyl: CC(=O)CNc1cccc(C(F)(F)F)c1, CC(=O)[CH-]Nc1cccc(C(F)(F)F)c1, 1460
formyl: O=CCNc1cccc(C(F)(F)F)c1, O=C[CH-]Nc1cccc(C(F)(F)F)c1, 1448
cyano: N#CCNc1cccc(C(F)(F)F)c1, N#C[CH-]Nc1cccc(C(F)(F)F)c1, 1491